Bond dissociation enthalpies (computed, isolated molecules, 298.15 K, some bonds left out, ±2 kJ/mol):

CC(CC1CC1)[N+](=O)[O-]:

| bond | radicals formed | bond dissociation enthalpy (kJ/mol) |
| --- | --- | --- |
| C-C | [CH3] (methyl radical) + O=[N+]([O-])[CH]CC1CC1 | 371.6 |
| C-C | C[CH][N+](=O)[O-] + [CH2]C1CC1 | 355.2 |
| C-C | [CH2]C(C)[N+](=O)[O-] + [CH]1CC1 | 421.7 |
| C-H | [CH2]C(CC1CC1)[N+](=O)[O-] + [H] (hydrogen atom) | 431.2 |
| C-H | C[C](CC1CC1)[N+](=O)[O-] + [H] (hydrogen atom) | 394.2 |
| C-H | CC([CH]C1CC1)[N+](=O)[O-] + [H] (hydrogen atom) | 407.5 |
| C-H | CC(C[C]1CC1)[N+](=O)[O-] + [H] (hydrogen atom) | 445.7 |
| C-H | CC(CC1[CH]C1)[N+](=O)[O-] + [H] (hydrogen atom) | 456.0 |
| C-N | C[CH]CC1CC1 + O=[N+][O-] | 266.6 |

CC(CC=O)OO:

| bond | radicals formed | bond dissociation enthalpy (kJ/mol) |
| --- | --- | --- |
| C-C | [CH2]C(C)OO + [CH]=O (formyl radical) | 353.8 |
| C-O | C[CH]CC=O + [O]O | 298.4 |
| O-O | CC([O])CC=O + [OH] (hydroxyl radical) | 189.6 |
| C-H | [CH2]C(CC=O)OO + [H] (hydrogen atom) | 431.0 |
| C-H | CC([CH]C=O)OO + [H] (hydrogen atom) | 383.4 |
| C-H | CC(C[C]=O)OO + [H] (hydrogen atom) | 373.6 |
| O-H | CC(CC=O)O[O] + [H] (hydrogen atom) | 359.6 |

CC(CC=O)O[N+](=O)[O-]:

| bond | radicals formed | bond dissociation enthalpy (kJ/mol) |
| --- | --- | --- |
| C-C | [CH2]C(C)O[N+](=O)[O-] + [CH]=O (formyl radical) | 349.7 |
| C-O | C[CH]CC=O + [O][N+](=O)[O-] | 349.0 |
| C-H | [CH2]C(CC=O)O[N+](=O)[O-] + [H] (hydrogen atom) | 432.6 |
| C-H | CC([CH]C=O)O[N+](=O)[O-] + [H] (hydrogen atom) | 387.6 |
| C-H | CC(C[C]=O)O[N+](=O)[O-] + [H] (hydrogen atom) | 376.3 |
| N-O | CC([O])CC=O + O=[N+][O-] | 174.7 |

CC(CC=O)P(=O)(O)O:

| bond | radicals formed | bond dissociation enthalpy (kJ/mol) |
| --- | --- | --- |
| C-C | [CH3] (methyl radical) + O=CC[CH]P(=O)(O)O | 367.9 |
| C-C | C[CH]P(=O)(O)O + [CH2]C=O | 347.4 |
| C-C | [CH2]C(C)P(=O)(O)O + [CH]=O (formyl radical) | 358.1 |
| C-P | C[CH]CC=O + O=[P](O)O | 386.2 |
| O-P | CC(CC=O)[P](=O)O + [OH] (hydroxyl radical) | 513.4 |
| C-H | [CH2]C(CC=O)P(=O)(O)O + [H] (hydrogen atom) | 424.0 |
| C-H | C[C](CC=O)P(=O)(O)O + [H] (hydrogen atom) | 399.9 |
| C-H | CC([CH]C=O)P(=O)(O)O + [H] (hydrogen atom) | 377.9 |
| C-H | CC(C[C]=O)P(=O)(O)O + [H] (hydrogen atom) | 383.1 |
| O-H | CC(CC=O)P([O])(=O)O + [H] (hydrogen atom) | 483.4 |

CC(CCN)C(=O)OO:

| bond | radicals formed | bond dissociation enthalpy (kJ/mol) |
| --- | --- | --- |
| C-C | [CH3] (methyl radical) + NCC[CH]C(=O)OO | 347.4 |
| C-C | C[CH]C(=O)OO + [CH2]CN | 347.1 |
| C-C | [CH2]C(C)C(=O)OO + [CH2]N | 349.5 |
| C-N | [CH2]CC(C)C(=O)OO + [NH2] (amino radical) | 359.6 |
| C-O | CC([C]=O)CCN + [O]O | 347.0 |
| O-O | CC(CCN)C([O])=O + [OH] (hydroxyl radical) | 190.0 |
| C-H | [CH2]C(CCN)C(=O)OO + [H] (hydrogen atom) | 427.6 |
| C-H | C[C](CCN)C(=O)OO + [H] (hydrogen atom) | 377.0 |
| C-H | CC([CH]CN)C(=O)OO + [H] (hydrogen atom) | 417.4 |
| C-H | CC(C[CH]N)C(=O)OO + [H] (hydrogen atom) | 382.7 |
| N-H | CC(CC[NH])C(=O)OO + [H] (hydrogen atom) | 418.8 |
| O-H | CC(CCN)C(=O)O[O] + [H] (hydrogen atom) | 402.0 |

CC(CCN)C(N)=O:

| bond | radicals formed | bond dissociation enthalpy (kJ/mol) |
| --- | --- | --- |
| C-C | [CH3] (methyl radical) + NCC[CH]C(N)=O | 357.2 |
| C-C | C[CH]C(N)=O + [CH2]CN | 356.6 |
| C-C | [CH2]C(C)C(N)=O + [CH2]N | 357.1 |
| C-N | [CH2]CC(C)C(N)=O + [NH2] (amino radical) | 368.8 |
| C-C | C[CH]CCN + N[C]=O | 368.8 |
| C-N | CC([C]=O)CCN + [NH2] (amino radical) | 421.1 |
| C-H | [CH2]C(CCN)C(N)=O + [H] (hydrogen atom) | 427.4 |
| C-H | C[C](CCN)C(N)=O + [H] (hydrogen atom) | 386.3 |
| C-H | CC([CH]CN)C(N)=O + [H] (hydrogen atom) | 411.7 |
| C-H | CC(C[CH]N)C(N)=O + [H] (hydrogen atom) | 388.1 |
| N-H | CC(CC[NH])C(N)=O + [H] (hydrogen atom) | 420.7 |
| N-H | CC(CCN)C([NH])=O + [H] (hydrogen atom) | 474.9 |

CC(CCN)N(C)C:

| bond | radicals formed | bond dissociation enthalpy (kJ/mol) |
| --- | --- | --- |
| C-C | [CH3] (methyl radical) + CN(C)[CH]CCN | 339.4 |
| C-C | C[CH]N(C)C + [CH2]CN | 339.5 |
| C-C | [CH2]C(C)N(C)C + [CH2]N | 345.2 |
| C-N | [CH2]CC(C)N(C)C + [NH2] (amino radical) | 359.8 |
| C-N | C[CH]CCN + C[N]C | 324.8 |
| C-N | C[N]C(C)CCN + [CH3] (methyl radical) | 323.5 |
| C-H | [CH2]C(CCN)N(C)C + [H] (hydrogen atom) | 425.6 |
| C-H | C[C](CCN)N(C)C + [H] (hydrogen atom) | 385.6 |
| C-H | CC([CH]CN)N(C)C + [H] (hydrogen atom) | 414.1 |
| C-H | CC(C[CH]N)N(C)C + [H] (hydrogen atom) | 379.0 |
| N-H | CC(CC[NH])N(C)C + [H] (hydrogen atom) | 415.9 |
| C-H | [CH2]N(C)C(C)CCN + [H] (hydrogen atom) | 382.9 |

CC(CCN)P(C)(C)=O:

| bond | radicals formed | bond dissociation enthalpy (kJ/mol) |
| --- | --- | --- |
| C-C | [CH3] (methyl radical) + CP(C)(=O)[CH]CCN | 358.1 |
| C-C | C[CH]P(C)(C)=O + [CH2]CN | 367.2 |
| C-C | [CH2]C(C)P(C)(C)=O + [CH2]N | 345.8 |
| C-N | [CH2]CC(C)P(C)(C)=O + [NH2] (amino radical) | 366.7 |
| C-P | C[CH]CCN + C[P](C)=O | 350.6 |
| C-P | CC(CCN)[P](C)=O + [CH3] (methyl radical) | 361.3 |
| C-H | [CH2]C(CCN)P(C)(C)=O + [H] (hydrogen atom) | 419.2 |
| C-H | C[C](CCN)P(C)(C)=O + [H] (hydrogen atom) | 394.1 |
| C-H | CC([CH]CN)P(C)(C)=O + [H] (hydrogen atom) | 406.5 |
| C-H | CC(C[CH]N)P(C)(C)=O + [H] (hydrogen atom) | 378.4 |
| N-H | CC(CC[NH])P(C)(C)=O + [H] (hydrogen atom) | 424.4 |
| C-H | [CH2]P(C)(=O)C(C)CCN + [H] (hydrogen atom) | 429.9 |